## Geometry and vibrations, calculated (isolated molecules, Å, at the energy minimum)

### CS[C@H]1[C@@H](F)O[C@](Br)(C#N)N1[C@](O)(Cl)Nc1csnn1, C8H8BrClFN5O2S2

28
CS[C@H]1[C@@H](F)O[C@](Br)(C#N)N1[C@](O)(Cl)Nc1csnn1 C8H8BrClFN5O2S2
C 0.6361 1.3185 -2.1648
S 1.9870 0.6362 -1.1781
C 1.4085 0.7819 0.5129
C 1.1525 2.1891 1.0228
F 0.5161 2.9640 0.0966
O 0.3231 2.0116 2.1263
C -0.4574 0.8710 1.9439
Br -2.3030 1.4160 1.4558
C -0.5695 0.2218 3.2602
N -0.6274 -0.2196 4.3264
N 0.1493 0.1155 0.8735
C 0.1012 -1.3209 0.9059
O -1.1094 -1.6395 1.4607
Cl 1.4700 -1.9875 1.9439
N 0.2714 -1.9709 -0.3504
C -0.5942 -1.6430 -1.3964
C -1.8798 -1.1652 -1.3536
S -2.4003 -1.0084 -2.9501
N -0.9621 -1.5644 -3.5873
N -0.1159 -1.8547 -2.6573
H 0.7558 2.3869 -2.3011
H -0.3150 1.1066 -1.6835
H 0.6762 0.8010 -3.1201
H 2.2350 0.3635 1.0974
H 2.0457 2.7141 1.3448
H -1.1506 -2.5993 1.5327
H 1.2294 -2.0200 -0.6655
H -2.4726 -0.9044 -0.4953

Harmonic vibrations (cm^-1): 27, 41, 55, 77, 80, 111, 112, 127, 143, 156, 170, 181, 206, 222, 232, 252, 269, 284, 306, 322, 338, 374, 403, 414, 430, 468, 488, 505, 520, 576, 601, 620, 639, 691, 703, 714, 726, 775, 779, 813, 840, 874, 900, 909, 954, 980, 985, 1002, 1012, 1061, 1082, 1108, 1137, 1165, 1180, 1216, 1274, 1283, 1316, 1319, 1331, 1360, 1362, 1384, 1400, 1477, 1488, 1513, 1569, 2294, 3026, 3064, 3155, 3158, 3177, 3273, 3582, 3802
Zero-point energy: 466 kJ/mol
Entropy at 298.15 K (vibrations below 60 cm^-1 counted as 60): 609.7 J/(mol K)
Rotational constants (GHz): 0.296, 0.203, 0.191

### CS[C@H]1[C@@H](F)O[C@](Br)(C#N)N1[C@@](O)(Cl)Nc1csnn1, C8H8BrClFN5O2S2

28
CS[C@H]1[C@@H](F)O[C@](Br)(C#N)N1[C@@](O)(Cl)Nc1csnn1 C8H8BrClFN5O2S2
C 1.2577 0.7932 2.4721
S -0.5082 0.5779 2.7581
C -1.2410 1.0212 1.1717
C -1.1507 2.5008 0.7792
F -0.0825 3.1290 1.3465
O -1.0032 2.5089 -0.6090
C -0.4146 1.3158 -1.0113
Br 1.5714 1.5735 -1.1828
C -0.8403 1.0526 -2.3917
N -1.1474 0.9562 -3.5016
N -0.7035 0.3405 -0.0088
C -1.2655 -0.9349 -0.3571
O -1.4484 -1.6918 0.7704
Cl -2.9373 -0.7841 -1.0509
N -0.4524 -1.5021 -1.3932
C 0.8431 -1.9065 -1.0713
C 1.8281 -2.2379 -1.9705
S 3.2133 -2.5876 -1.0856
N 2.4907 -2.2857 0.3807
N 1.2484 -1.9557 0.2296
H 1.5418 1.8388 2.4568
H 1.5437 0.2997 1.5474
H 1.7418 0.2841 3.3027
H -2.2956 0.7596 1.2898
H -2.0377 3.0751 1.0265
H -0.5674 -1.8042 1.1687
H -0.9598 -2.1042 -2.0208
H 1.7752 -2.2322 -3.0452

Harmonic vibrations (cm^-1): 32, 36, 42, 64, 75, 100, 118, 134, 142, 144, 152, 160, 184, 216, 223, 245, 270, 283, 311, 327, 367, 386, 396, 435, 441, 482, 499, 512, 529, 548, 603, 617, 631, 690, 696, 712, 727, 762, 772, 812, 827, 872, 881, 906, 943, 981, 988, 1003, 1013, 1085, 1096, 1107, 1154, 1168, 1209, 1216, 1262, 1276, 1306, 1341, 1349, 1359, 1367, 1401, 1403, 1460, 1472, 1490, 1567, 2294, 3053, 3064, 3148, 3154, 3181, 3266, 3614, 3624
Zero-point energy: 465 kJ/mol
Entropy at 298.15 K (vibrations below 60 cm^-1 counted as 60): 614.3 J/(mol K)
Rotational constants (GHz): 0.283, 0.215, 0.207

### CS[C@H]1[C@@H](N(C)c2nn[nH]n2)CCC[C@@H]1[Si](C)(C)C, C12H25N5SSi

44
CS[C@H]1[C@@H](N(C)c2nn[nH]n2)CCC[C@@H]1[Si](C)(C)C C12H25N5SSi
C 1.7755 1.4998 -2.2152
S 0.3005 1.6926 -1.2013
C 0.0862 -0.0066 -0.6068
C 1.3631 -0.5657 0.0560
N 2.0640 0.3734 0.9324
C 1.4257 1.0668 2.0347
C 3.4067 0.1960 1.0478
N 4.1582 -0.5162 0.1583
N 5.3990 -0.4114 0.5683
N 5.3615 0.3241 1.6493
N 4.1480 0.7323 2.0210
C 1.0904 -1.9274 0.7056
C -0.1431 -1.9317 1.5956
C -1.3705 -1.5110 0.7982
C -1.2273 -0.1024 0.1968
Si -2.7715 0.3308 -0.8360
C -3.1420 2.1624 -0.8218
C -4.2527 -0.5266 -0.0718
C -2.5546 -0.2954 -2.5845
H 1.6305 0.7158 -2.9573
H 2.6509 1.2813 -1.6082
H 1.9238 2.4462 -2.7296
H -0.0483 -0.6326 -1.4969
H 2.0679 -0.7417 -0.7543
H 1.3631 0.4545 2.9389
H 0.4348 1.3795 1.7319
H 2.0066 1.9557 2.2689
H 6.1906 0.5516 2.1685
H 0.9436 -2.6586 -0.0954
H 1.9840 -2.2372 1.2502
H -0.0084 -1.2525 2.4402
H -0.2927 -2.9285 2.0142
H -2.2579 -1.5476 1.4303
H -1.5316 -2.2381 -0.0073
H -1.2016 0.6089 1.0289
H -3.2463 2.5273 0.2020
H -4.0877 2.3507 -1.3345
H -2.3651 2.7451 -1.3123
H -5.1591 -0.2305 -0.6033
H -4.3820 -0.2482 0.9758
H -4.1775 -1.6129 -0.1233
H -3.4677 -0.1288 -3.1588
H -1.7405 0.2238 -3.0911
H -2.3462 -1.3669 -2.6041

Harmonic vibrations (cm^-1): 19, 40, 45, 60, 85, 107, 117, 124, 137, 141, 159, 167, 170, 177, 184, 196, 201, 211, 222, 235, 240, 265, 298, 324, 329, 359, 385, 388, 465, 493, 530, 546, 580, 623, 679, 688, 694, 707, 713, 737, 758, 760, 772, 774, 815, 836, 857, 861, 876, 878, 901, 919, 969, 972, 989, 1005, 1018, 1058, 1065, 1077, 1090, 1119, 1149, 1161, 1168, 1176, 1180, 1196, 1227, 1249, 1258, 1282, 1285, 1290, 1292, 1310, 1323, 1345, 1355, 1365, 1371, 1380, 1391, 1402, 1449, 1456, 1462, 1463, 1464, 1468, 1474, 1475, 1480, 1483, 1490, 1494, 1495, 1501, 1510, 1518, 1618, 2994, 2996, 3014, 3020, 3023, 3024, 3026, 3027, 3038, 3040, 3075, 3081, 3086, 3096, 3098, 3102, 3103, 3113, 3113, 3115, 3129, 3135, 3145, 3191, 3673
Zero-point energy: 982 kJ/mol
Entropy at 298.15 K (vibrations below 60 cm^-1 counted as 60): 652.0 J/(mol K)
Rotational constants (GHz): 0.651, 0.184, 0.166